Electron affinities of radicals (computed, gas phase, 298.15 K, ±0.5 kcal/mol):

{"radical": "O=C1[CH]C([SiH3])CO1", "anion": "O=C1[CH-]C([SiH3])CO1", "electron_affinity_kcal_per_mol": 43.7}
{"radical": "O=[N+]([O-])C[N]S(=O)(=O)CF", "anion": "O=[N+]([O-])C[N-]S(=O)(=O)CF", "electron_affinity_kcal_per_mol": 97.9}
{"radical": "O=[N+]([O-])CNS(=O)(=O)[CH]F", "anion": "O=[N+]([O-])CNS(=O)(=O)[CH-]F", "electron_affinity_kcal_per_mol": 57.2}